Computed electron affinities of radicals (isolated molecules, 298.15 K, machine-learned potential, ±2 kJ/mol)

radical: anion, electron affinity (kJ/mol)
[CH2]S(=O)(=O)c1ccc(CN)c(C)c1: [CH2-]S(=O)(=O)c1ccc(CN)c(C)c1, 227
Cc1cc(S(C)(=O)=O)ccc1C[NH]: Cc1cc(S(C)(=O)=O)ccc1C[NH-], 148
Cc1cc([S])ccc1C(C)C: Cc1cc([S-])ccc1C(C)C, 219
Cc1ccc(C([O])=O)c(-c2ccccc2)c1: Cc1ccc(C(=O)[O-])c(-c2ccccc2)c1, 343
Cc1ccc(Cl)cc1C([O])=O: Cc1ccc(Cl)cc1C(=O)[O-], 364